Bond dissociation enthalpy by substituent, calculated (isolated molecules, 298.15 K, machine-learned potential, ±0.5 kcal/mol)

| substituent | molecule | product | bond dissociation enthalpy (kcal/mol) |
| --- | --- | --- | --- |
| phenyl | NCCOC(=O)C(N)c1ccccc1 | [CH2]CN + NC(C([O])=O)c1ccccc1 | 91.2 |
| methoxy | COC(N)C(=O)OCCN | COC(N)C([O])=O + [CH2]CN | 91.6 |
| acetamido | CC(=O)NC(N)C(=O)OCCN | CC(=O)NC(N)C([O])=O + [CH2]CN | 91.9 |
| acetoxy | CC(=O)OC(N)C(=O)OCCN | CC(=O)OC(N)C([O])=O + [CH2]CN | 92.9 |
| trifluoromethyl | NCCOC(=O)C(N)C(F)(F)F | [CH2]CN + NC(C([O])=O)C(F)(F)F | 93.1 |
| fluoro | NCCOC(=O)C(N)F | [CH2]CN + NC(F)C([O])=O | 93.3 |
| methylsulfonyl | CS(=O)(=O)C(N)C(=O)OCCN | CS(=O)(=O)C(N)C([O])=O + [CH2]CN | 93.4 |
| chloro | NCCOC(=O)C(N)Cl | [CH2]CN + NC(Cl)C([O])=O | 94.1 |
| carbamoyl | NCCOC(=O)C(N)C(N)=O | [CH2]CN + NC(=O)C(N)C([O])=O | 94.2 |
| bromo | NCCOC(=O)C(N)Br | [CH2]CN + NC(Br)C([O])=O | 94.2 |
| carboxy | NCCOC(=O)C(N)C(=O)O | [CH2]CN + NC(C([O])=O)C(=O)O | 94.6 |
| nitro | NCCOC(=O)C(N)[N+](=O)[O-] | [CH2]CN + NC(C([O])=O)[N+](=O)[O-] | 94.7 |

| substituent | molecule | product | bond dissociation enthalpy (kcal/mol) |
| --- | --- | --- | --- |
| benzyl | NC(=O)CC(O)CCc1ccccc1 | NC(=O)[CH]C(O)CCc1ccccc1 + [H] | 94.6 |
| isopropyl | CC(C)CC(O)CC(N)=O | CC(C)CC(O)[CH]C(N)=O + [H] | 95.6 |
| ethyl | CCCC(O)CC(N)=O | CCCC(O)[CH]C(N)=O + [H] | 95.7 |
| vinyl | C=CCC(O)CC(N)=O | C=CCC(O)[CH]C(N)=O + [H] | 96.5 |
| tert-butyl | CC(C)(C)CC(O)CC(N)=O | CC(C)(C)CC(O)[CH]C(N)=O + [H] | 96.5 |
| cyclopropyl | NC(=O)CC(O)CC1CC1 | NC(=O)[CH]C(O)CC1CC1 + [H] | 96.5 |
| methyl | CCC(O)CC(N)=O | CCC(O)[CH]C(N)=O + [H] | 96.6 |
| amino | NCC(O)CC(N)=O | NCC(O)[CH]C(N)=O + [H] | 96.6 |
| hydroxy | NC(=O)CC(O)CO | NC(=O)[CH]C(O)CO + [H] | 96.6 |
| H | CC(O)CC(N)=O | CC(O)[CH]C(N)=O + [H] | 96.7 |
| bromo | NC(=O)CC(O)CBr | NC(=O)[CH]C(O)CBr + [H] | 96.7 |
| hydroxymethyl | NC(=O)CC(O)CCO | NC(=O)[CH]C(O)CCO + [H] | 96.8 |
| dimethylamino | CN(C)CC(O)CC(N)=O | CN(C)CC(O)[CH]C(N)=O + [H] | 96.9 |
| methoxycarbonyl | COC(=O)CC(O)CC(N)=O | COC(=O)CC(O)[CH]C(N)=O + [H] | 97.0 |
| chloro | NC(=O)CC(O)CCl | NC(=O)[CH]C(O)CCl + [H] | 97.0 |
| fluoro | NC(=O)CC(O)CF | NC(=O)[CH]C(O)CF + [H] | 97.0 |
| carbamoyl | NC(=O)CC(O)CC(N)=O | NC(=O)[CH]C(O)CC(N)=O + [H] | 97.0 |
| trifluoromethyl | NC(=O)CC(O)CC(F)(F)F | NC(=O)[CH]C(O)CC(F)(F)F + [H] | 97.0 |
| methoxy | COCC(O)CC(N)=O | COCC(O)[CH]C(N)=O + [H] | 97.0 |
| cyano | N#CCC(O)CC(N)=O | N#CCC(O)[CH]C(N)=O + [H] | 97.0 |
| methylsulfonyl | CS(=O)(=O)CC(O)CC(N)=O | CS(=O)(=O)CC(O)[CH]C(N)=O + [H] | 97.1 |
| aminomethyl | NCCC(O)CC(N)=O | NCCC(O)[CH]C(N)=O + [H] | 97.2 |
| phenyl | NC(=O)CC(O)Cc1ccccc1 | NC(=O)[CH]C(O)Cc1ccccc1 + [H] | 97.2 |
| ethynyl | C#CCC(O)CC(N)=O | C#CCC(O)[CH]C(N)=O + [H] | 97.2 |
| mercapto | NC(=O)CC(O)CS | NC(=O)[CH]C(O)CS + [H] | 97.4 |
| methylthio | CSCC(O)CC(N)=O | CSCC(O)[CH]C(N)=O + [H] | 97.4 |
| carboxy | NC(=O)CC(O)CC(=O)O | NC(=O)[CH]C(O)CC(=O)O + [H] | 97.4 |
| acetyl | CC(=O)CC(O)CC(N)=O | CC(=O)CC(O)[CH]C(N)=O + [H] | 97.5 |
| formyl | NC(=O)CC(O)CC=O | NC(=O)[CH]C(O)CC=O + [H] | 97.7 |
| nitro | NC(=O)CC(O)C[N+](=O)[O-] | NC(=O)[CH]C(O)C[N+](=O)[O-] + [H] | 97.9 |
| acetoxy | CC(=O)OCC(O)CC(N)=O | CC(=O)OCC(O)[CH]C(N)=O + [H] | 98.6 |
| acetamido | CC(=O)NCC(O)CC(N)=O | CC(=O)NCC(O)[CH]C(N)=O + [H] | 98.9 |

| substituent | molecule | product | bond dissociation enthalpy (kcal/mol) |
| --- | --- | --- | --- |
| H | CC(=O)Nc1cccc(C(C)=O)c1 | CC([NH])=O + CC(=O)c1c[c]ccc1 | 110.3 |
| methyl | CCC(=O)Nc1cccc(C(C)=O)c1 | CCC([NH])=O + CC(=O)c1c[c]ccc1 | 110.4 |
| ethyl | CCCC(=O)Nc1cccc(C(C)=O)c1 | CCCC([NH])=O + CC(=O)c1c[c]ccc1 | 110.7 |
| tert-butyl | CC(=O)c1cccc(NC(=O)CC(C)(C)C)c1 | CC(=O)c1c[c]ccc1 + CC(C)(C)CC([NH])=O | 110.9 |
| isopropyl | CC(=O)c1cccc(NC(=O)CC(C)C)c1 | CC(=O)c1c[c]ccc1 + CC(C)CC([NH])=O | 111.0 |
| hydroxy | CC(=O)c1cccc(NC(=O)CO)c1 | CC(=O)c1c[c]ccc1 + [NH]C(=O)CO | 111.4 |
| hydroxymethyl | CC(=O)c1cccc(NC(=O)CCO)c1 | CC(=O)c1c[c]ccc1 + [NH]C(=O)CCO | 111.6 |
| trifluoromethyl | CC(=O)c1cccc(NC(=O)CC(F)(F)F)c1 | CC(=O)c1c[c]ccc1 + [NH]C(=O)CC(F)(F)F | 111.8 |
| cyclopropyl | CC(=O)c1cccc(NC(=O)CC2CC2)c1 | CC(=O)c1c[c]ccc1 + [NH]C(=O)CC1CC1 | 111.9 |
| acetoxy | CC(=O)OCC(=O)Nc1cccc(C(C)=O)c1 | CC(=O)OCC([NH])=O + CC(=O)c1c[c]ccc1 | 112.0 |
| vinyl | C=CCC(=O)Nc1cccc(C(C)=O)c1 | C=CCC([NH])=O + CC(=O)c1c[c]ccc1 | 112.5 |
| mercapto | CC(=O)c1cccc(NC(=O)CS)c1 | CC(=O)c1c[c]ccc1 + [NH]C(=O)CS | 112.5 |
| methylthio | CSCC(=O)Nc1cccc(C(C)=O)c1 | CSCC([NH])=O + CC(=O)c1c[c]ccc1 | 112.6 |
| bromo | CC(=O)c1cccc(NC(=O)CBr)c1 | CC(=O)c1c[c]ccc1 + [NH]C(=O)CBr | 112.8 |
| aminomethyl | CC(=O)c1cccc(NC(=O)CCN)c1 | CC(=O)c1c[c]ccc1 + [NH]C(=O)CCN | 112.9 |
| amino | CC(=O)c1cccc(NC(=O)CN)c1 | CC(=O)c1c[c]ccc1 + [NH]C(=O)CN | 113.1 |
| formyl | CC(=O)c1cccc(NC(=O)CC=O)c1 | CC(=O)c1c[c]ccc1 + [NH]C(=O)CC=O | 113.1 |
| nitro | CC(=O)c1cccc(NC(=O)C[N+](=O)[O-])c1 | CC(=O)c1c[c]ccc1 + [NH]C(=O)C[N+](=O)[O-] | 113.2 |
| acetyl | CC(=O)CC(=O)Nc1cccc(C(C)=O)c1 | CC(=O)CC([NH])=O + CC(=O)c1c[c]ccc1 | 113.3 |
| cyano | CC(=O)c1cccc(NC(=O)CC#N)c1 | CC(=O)c1c[c]ccc1 + N#CCC([NH])=O | 113.4 |
| carboxy | CC(=O)c1cccc(NC(=O)CC(=O)O)c1 | CC(=O)c1c[c]ccc1 + [NH]C(=O)CC(=O)O | 113.4 |
| methylsulfonyl | CC(=O)c1cccc(NC(=O)CS(C)(=O)=O)c1 | CC(=O)c1c[c]ccc1 + CS(=O)(=O)CC([NH])=O | 113.5 |
| carbamoyl | CC(=O)c1cccc(NC(=O)CC(N)=O)c1 | CC(=O)c1c[c]ccc1 + [NH]C(=O)CC(N)=O | 113.5 |
| chloro | CC(=O)c1cccc(NC(=O)CCl)c1 | CC(=O)c1c[c]ccc1 + [NH]C(=O)CCl | 113.5 |
| acetamido | CC(=O)NCC(=O)Nc1cccc(C(C)=O)c1 | CC(=O)NCC([NH])=O + CC(=O)c1c[c]ccc1 | 113.5 |
| methoxycarbonyl | COC(=O)CC(=O)Nc1cccc(C(C)=O)c1 | COC(=O)CC([NH])=O + CC(=O)c1c[c]ccc1 | 113.6 |
| ethynyl | C#CCC(=O)Nc1cccc(C(C)=O)c1 | C#CCC([NH])=O + CC(=O)c1c[c]ccc1 | 113.6 |
| methoxy | COCC(=O)Nc1cccc(C(C)=O)c1 | COCC([NH])=O + CC(=O)c1c[c]ccc1 | 114.7 |
| fluoro | CC(=O)c1cccc(NC(=O)CF)c1 | CC(=O)c1c[c]ccc1 + [NH]C(=O)CF | 114.8 |
| dimethylamino | CC(=O)c1cccc(NC(=O)CN(C)C)c1 | CC(=O)c1c[c]ccc1 + CN(C)CC([NH])=O | 115.4 |